Relaxed molecules: calculated positions (Å); atoms in the order of the SMILES, hydrogens last

C=CCCO/C=C\c1ccco1

atom x y z
C1 1.412 -3.080 2.155
C2 1.009 -1.897 1.694
C3 1.782 -0.626 1.866
C4 2.116 0.033 0.544
O5 0.888 0.412 -0.074
C6 1.029 0.986 -1.292
C7 -0.025 1.394 -2.010
C8 -1.402 1.279 -1.604
C9 -2.043 0.801 -0.496
C10 -3.441 0.977 -0.732
C11 -3.549 1.544 -1.958
O12 -2.322 1.737 -2.506
H13 2.339 -3.183 2.702
H14 0.823 -3.973 2.003
H15 0.076 -1.824 1.148
H16 1.206 0.088 2.460
H17 2.711 -0.826 2.401
H18 2.732 0.923 0.700
H19 2.653 -0.660 -0.108
H20 2.043 1.097 -1.658
H21 0.166 1.843 -2.974
H22 -1.563 0.383 0.370
H23 -4.254 0.715 -0.079
H24 -4.385 1.856 -2.556

Bonds of each atom but hydrogen, with their lengths:
C1: C2 1.332, H13 1.081, H14 1.080
C2: C1 1.332, C3 1.498, H15 1.083
C3: C2 1.498, C4 1.514, H16 1.093, H17 1.091
C4: C3 1.514, O5 1.426, H18 1.094, H19 1.093
O5: C4 1.426, C6 1.354
C6: O5 1.354, C7 1.339, H20 1.084
C7: C6 1.339, C8 1.440, H21 1.080
C8: C7 1.440, C9 1.366, O12 1.367
C9: C8 1.366, C10 1.429, H22 1.075
C10: C9 1.429, C11 1.355, H23 1.075
C11: C10 1.355, O12 1.358, H24 1.074
O12: C8 1.367, C11 1.358

C6=C7 Z: O5 and C8 on the same side

C=C(C)/C=C/COO

atom x y z
C1 0.784 0.403 -2.537
C2 0.683 -0.193 -1.339
C3 1.657 -1.244 -0.897
C4 -0.401 0.186 -0.435
C5 -0.622 -0.339 0.777
C6 -1.754 0.091 1.649
O7 -1.306 0.701 2.857
O8 -0.775 1.996 2.495
H9 1.573 0.145 -3.228
H10 0.075 1.160 -2.844
H11 1.147 -2.183 -0.680
H12 2.177 -0.939 0.011
H13 2.398 -1.427 -1.671
H14 -1.077 0.955 -0.797
H15 0.036 -1.102 1.176
H16 -2.422 0.775 1.124
H17 -2.326 -0.766 2.008
H18 0.152 1.780 2.332

Bonds of each atom but hydrogen, with their lengths:
C1: C2 1.342, H9 1.080, H10 1.082
C2: C1 1.342, C3 1.500, C4 1.461
C3: C2 1.500, H11 1.090, H12 1.090, H13 1.087
C4: C2 1.461, C5 1.339, H14 1.086
C5: C4 1.339, C6 1.492, H15 1.084
C6: C5 1.492, O7 1.426, H16 1.091, H17 1.091
O7: C6 1.426, O8 1.446
O8: O7 1.446, H18 0.966

C4=C5 E: C2 and C6 on opposite sides